Proton affinities (calculated, isolated molecules, 298.15 K, ±2 kJ/mol)

OCCC12CCCCC1CCCC2:

ion formed	atom	proton affinity (kJ/mol)
[OH2+]CCC12CCCCC1CCCC2	O	811

OCCC1CC(CCO)C1NO:

ion formed	atom	proton affinity (kJ/mol)
OCCC1CC(CCO)C1[NH2+]O	N	998
OCCC1CC(CCO)C1N[OH2+]	O	910

OCCC1CC2CCCCC2C1:

ion formed	atom	proton affinity (kJ/mol)
[OH2+]CCC1CC2CCCCC2C1	O	808

OCCC1CC2CCCCC2N1:

ion formed	atom	proton affinity (kJ/mol)
OCCC1CC2CCCCC2[NH2+]1	N	996

OCCC1CC2OCCCC12:

ion formed	atom	proton affinity (kJ/mol)
OCCC1CC2[OH+]CCCC12	O	885

OCCC1CCC(Cc2ccno2)C(F)N1:

ion formed	atom	proton affinity (kJ/mol)
OCCC1CCC(Cc2ccno2)C(F)[NH2+]1	N	963
OCCC1CCC(Cc2cc[nH+]o2)C(F)N1	N	883

OCCC1CCC(F)C1:

ion formed	atom	proton affinity (kJ/mol)
[OH2+]CCC1CCC(F)C1	O	847

OCCC1CCCC(C(F)(F)F)C1:

ion formed	atom	proton affinity (kJ/mol)
[OH2+]CCC1CCCC(C(F)(F)F)C1	O	785

OCCC1CCCCN1:

ion formed	atom	proton affinity (kJ/mol)
OCCC1CCCC[NH2+]1	N	992

OCCC1CCCCO1:

ion formed	atom	proton affinity (kJ/mol)
OCCC1CCCC[OH+]1	O	891

OCCC1CCCNC1:

ion formed	atom	proton affinity (kJ/mol)
OCCC1CCC[NH2+]C1	N	974